**Conformers (calculated, gas phase, atoms numbered as in the SMILES, hydrogens last, from a machine-learned potential, ±0.1 kcal/mol)**

**C=C(/C=C/C(F)F)[N+](=O)[O-]**

conformer	shape	relative energy (kcal/mol)
1	C1-C2-C3-C4 33°; C3-C4-C5-F6 -125°; C1-C2-N8-O9 178°	0.00
2	C1-C2-C3-C4 35°; C3-C4-C5-F6 -6°; C1-C2-N8-O9 -2°	0.91

**C=C(/C=C\C(F)F)[N+](=O)[O-]**

conformer	shape	relative energy (kcal/mol)
1	C1-C2-C3-C4 -41°; C3-C4-C5-F6 -148°; C1-C2-N8-O9 0°	0.00
2	C1-C2-C3-C4 148°; C3-C4-C5-F6 -152°; C1-C2-N8-O9 -25°	2.15
3	C1-C2-C3-C4 -47°; C3-C4-C5-F6 -40°; C1-C2-N8-O9 -179°	3.28

**CS(=O)(=O)[C@@H]1C=C[C@H](c2ccc(N)cc2)C=C1**

conformer	shape	relative energy (kcal/mol)
1	C1-S2-C5-C6 64°; C7-C8-C9-C10 -68°; C11-C12-N13-H27 -27°	0.00
2	C1-S2-C5-C6 63°; C7-C8-C9-C10 149°; C11-C12-N13-H27 157°	0.09
3	C1-S2-C5-C6 -176°; C7-C8-C9-C10 -61°; C11-C12-N13-H27 156°	1.09
4	C1-S2-C5-C6 -59°; C7-C8-C9-C10 116°; C11-C12-N13-H27 -156°	1.15

**C#CCOC(=O)[C@H](O)C(=O)O**

conformer	shape	relative energy (kcal/mol)
1	C2-C3-O4-C5 -80°; C3-O4-C5-O6 2°; O4-C5-C7-O8 -168°; C5-C7-O8-H16 -6°; C5-C7-C9-O10 -62°; hydrogen bond O8-H···O6 2.00 Å; hydrogen bond O11-H···O8 1.90 Å	0.00
2	C2-C3-O4-C5 -177°; C3-O4-C5-O6 3°; O4-C5-C7-O8 -167°; C5-C7-O8-H16 -7°; C5-C7-C9-O10 -62°; hydrogen bond O8-H···O6 2.01 Å; hydrogen bond O11-H···O8 1.90 Å	0.44
3	C2-C3-O4-C5 -82°; C3-O4-C5-O6 -1°; O4-C5-C7-O8 59°; C5-C7-O8-H16 -108°; C5-C7-C9-O10 118°; hydrogen bond O8-H···O10 2.08 Å	1.45
4	C2-C3-O4-C5 179°; C3-O4-C5-O6 2°; O4-C5-C7-O8 -139°; C5-C7-O8-H16 -92°; C5-C7-C9-O10 111°; hydrogen bond O8-H···O10 2.18 Å	1.49